## Calculated enthalpies of isomers of C7H16N2O2 (isolated molecules, 298.15 K, ±0.9 kJ/mol)

isomer	relative enthalpy (kJ/mol)
CO[C@@]1(NO)CNCC[C@H]1C	0
CO[C@@]1(NO)CNCC[C@@H]1C	1